**Reaction enthalpies from bond strengths, calculated (gas phase, 298.15 K, bond dissociation enthalpies in kJ/mol, machine-learned potential, ±2 kJ/mol)**

C=Cc1cccc(P(C)C)c1 + CCl → C=C(C)c1cccc(P(C)C)c1 + Cl: ΔH -40 kJ/mol
  broken: C-H in C=Cc1cccc(P(C)C)c1 432, C-Cl in CCl 350
  formed: C-C in C=C(C)c1cccc(P(C)C)c1 391, H-Cl in Cl 431

C=Cc1cccc(S(C)(=O)=O)c1 + CCl → C=C(C)c1cccc(S(C)(=O)=O)c1 + Cl: ΔH -41 kJ/mol
  broken: C-H in C=Cc1cccc(S(C)(=O)=O)c1 434, C-Cl in CCl 350
  formed: C-C in C=C(C)c1cccc(S(C)(=O)=O)c1 394, H-Cl in Cl 431

C=Cc1cccc(SC)c1 + OO → CSc1cccc(O)c1 + C=CO: ΔH -231 kJ/mol
  broken: C-C in C=Cc1cccc(SC)c1 484, O-O in OO 210
  formed: C-O in CSc1cccc(O)c1 466, C-O in C=CO 459

C=Cc1cccc([SiH3])c1 + ClCl → C=CCl + [SiH3]c1cccc(Cl)c1: ΔH -74 kJ/mol
  broken: C-C in C=Cc1cccc([SiH3])c1 484, Cl-Cl in ClCl 242
  formed: C-Cl in C=CCl 396, C-Cl in [SiH3]c1cccc(Cl)c1 404